# Bonds broken and formed, computed (gas phase, 298.15 K, bond dissociation enthalpies in kJ/mol, ±3 kJ/mol)

O=CCC(O)C(O)c1ccncc1 + N (ammonia) → NC=O (formamide) + CC(O)C(O)c1ccncc1
Broken: C-C in O=CCC(O)C(O)c1ccncc1 363, N-H in N (ammonia) 449
Formed: C-N in NC=O (formamide) 416, C-H in CC(O)C(O)c1ccncc1 429
ΔH = 812 - 845 = -33 kJ/mol

C#Cc1cc2cccc(C(C)=O)c2[nH]1 + CCl (chloromethane) → C (methane) + C#Cc1cc2cc(Cl)cc(C(C)=O)c2[nH]1
Broken: H-C in C#Cc1cc2cccc(C(C)=O)c2[nH]1 474, C-Cl in CCl (chloromethane) 350
Formed: H-C in C (methane) 438, C-Cl in C#Cc1cc2cc(Cl)cc(C(C)=O)c2[nH]1 405
ΔH = 824 - 843 = -19 kJ/mol

CC(=O)N(C)Cc1ccc([N+](=O)[O-])cc1 + Br (hydrogen bromide) → O=[N+]([O-])c1ccc(Br)cc1 + CC(=O)N(C)C
Broken: C-C in CC(=O)N(C)Cc1ccc([N+](=O)[O-])cc1 401, Br-H in Br (hydrogen bromide) 365
Formed: C-Br in O=[N+]([O-])c1ccc(Br)cc1 342, C-H in CC(=O)N(C)C 384
ΔH = 766 - 726 = 40 kJ/mol

C=CC(S)S(C)=O + Cl (hydrogen chloride) → C=CC(Cl)S(C)=O + S (hydrogen sulfide)
Broken: C-S in C=CC(S)S(C)=O 257, Cl-H in Cl (hydrogen chloride) 431
Formed: C-Cl in C=CC(Cl)S(C)=O 286, S-H in S (hydrogen sulfide) 380
ΔH = 688 - 666 = 22 kJ/mol